**Bond lengths and angles (computed, isolated molecules, atoms numbered as in the SMILES, hydrogens last)**

C[C@H]1O[C@@H]1Br

bond: length (Å)
- C1-C2: 1.495
- C2-O3: 1.449
- O3-C4: 1.393
- C4-Br5: 1.917
- C4-C2: 1.455
- C1-H6: 1.088
- C1-H7: 1.089
- C1-H8: 1.089
- C2-H9: 1.084
- C4-H10: 1.081

angle: value (degrees)
- C1-C2-O3: 116.2
- C1-C2-C4: 122.2
- O3-C2-C4: 57.3
- C2-O3-C4: 61.6
- O3-C4-Br5: 116.9
- O3-C4-C2: 61.1
- Br5-C4-C2: 120.4

C[C@H]1O[C@H]1C(F)F

bond: length (Å)
- C1-C2: 1.498
- C2-O3: 1.434
- O3-C4: 1.425
- C4-C5: 1.495
- C5-F6: 1.356
- C5-F7: 1.360
- C4-C2: 1.462
- C1-H8: 1.089
- C1-H9: 1.086
- C1-H10: 1.088
- C2-H11: 1.085
- C4-H12: 1.084
- C5-H13: 1.087

angle: value (degrees)
- C1-C2-O3: 117.6
- C1-C2-C4: 124.6
- O3-C2-C4: 58.9
- C2-O3-C4: 61.5
- O3-C4-C5: 115.3
- O3-C4-C2: 59.5
- C5-C4-C2: 121.9
- C4-C5-F6: 109.5
- C4-C5-F7: 109.3
- F6-C5-F7: 107.0

C[C@H]1O[C@H]1CCO

bond: length (Å)
- C1-C2: 1.497
- C2-O3: 1.435
- O3-C4: 1.446
- C4-C5: 1.503
- C5-C6: 1.523
- C6-O7: 1.414
- C4-C2: 1.466
- C1-H8: 1.090
- C1-H9: 1.089
- C1-H10: 1.086
- C2-H11: 1.085
- C4-H12: 1.086
- C5-H13: 1.092
- C5-H14: 1.089
- C6-H15: 1.089
- C6-H16: 1.096
- O7-H17: 0.963

angle: value (degrees)
- C1-C2-O3: 116.9
- C1-C2-C4: 124.3
- O3-C2-C4: 59.8
- C2-O3-C4: 61.1
- O3-C4-C5: 116.7
- O3-C4-C2: 59.0
- C5-C4-C2: 125.1
- C4-C5-C6: 111.1
- C5-C6-O7: 111.9

C[C@H]1O[C@H]1CF

bond: length (Å)
- C1-C2: 1.496
- C2-O3: 1.436
- O3-C4: 1.430
- C4-C5: 1.496
- C5-F6: 1.387
- C4-C2: 1.464
- C1-H7: 1.086
- C1-H8: 1.089
- C1-H9: 1.089
- C2-H10: 1.085
- C4-H11: 1.085
- C5-H12: 1.089
- C5-H13: 1.087

angle: value (degrees)
- C1-C2-O3: 117.4
- C1-C2-C4: 124.8
- O3-C2-C4: 59.1
- C2-O3-C4: 61.4
- O3-C4-C5: 114.8
- O3-C4-C2: 59.5
- C5-C4-C2: 123.2
- C4-C5-F6: 109.0